Calculated proton affinities (isolated molecules, 298.15 K, ±0.02 eV):

C=CCC(O)COC

| ion formed | atom | proton affinity (eV) |
| --- | --- | --- |
| C=CCC(O)C[OH+]C | O | 8.801 |
| C=CCC([OH2+])COC | O | 8.793 |

C=CCC(O)COC(C)=O

| ion formed | atom | proton affinity (eV) |
| --- | --- | --- |
| C=CCC(O)COC(C)=[OH+] | O | 9.128 |
| C=CCC(O)C[OH+]C(C)=O | O | 8.186 |

C=CCC(O)COO

| ion formed | atom | proton affinity (eV) |
| --- | --- | --- |
| C=CCC([OH2+])COO | O | 8.713 |

C=CCC(O)COS(=O)(=O)O

| ion formed | atom | proton affinity (eV) |
| --- | --- | --- |
| C=CCC([OH2+])COS(=O)(=O)O | O | 8.520 |
| C=CCC(O)C[OH+]S(=O)(=O)O | O | 7.717 |